## Bonds broken and formed (calculated, gas phase, 298.15 K, bond dissociation enthalpies in kJ/mol, machine-learned potential, ±2 kJ/mol)

NC(=O)CC=CC(=O)CC=O + Cl → O=CCC(=O)C=CCCl + NC=O: ΔH 60 kJ/mol
  broken: C-C in NC(=O)CC=CC(=O)CC=O 297, Cl-H in Cl 431
  formed: C-Cl in O=CCC(=O)C=CCCl 275, C-H in NC=O 393